Reaction thermochemistry, computed (gas phase, 298.15 K, ±3 kJ/mol):

reaction: reaction enthalpy (kJ/mol)
C=CCC(=O)c1cccc(NC(C)=O)c1 + hydrogen cyanide, C#N = C=CCC(O)(C#N)c1cccc(NC(C)=O)c1: -39.5
C=CCC(=O)c1cccc(NC(C)=O)c1 + bromine, BrBr = CC(=O)Nc1cccc(C(=O)CC(Br)CBr)c1: -125.3
C=CCC(=O)c1cccc(NC(C)=O)c1 + chlorine, ClCl = C=CCC(=O)c1cc(NC(C)=O)ccc1Cl + hydrogen chloride, Cl: -104.6
C=CCC(=O)c1cccc(NC(C)=O)c1 + water, O = CC(=O)Nc1cccc(C(=O)CCCO)c1: -50.5
C=CCC(=O)c1cccc(NC(C)=O)c1 + hydrogen, [H][H] = CCCC(=O)c1cccc(NC(C)=O)c1: -130.1
C=CCC(=O)c1cccc(NC(C)=O)c1 + water, O = C=CCC(=O)c1cccc(N)c1 + acetic acid, CC(=O)O: 6.0
C=CCC(=O)c1cccc(NC(C)=O)c1 + hydrogen chloride, Cl = CC(=O)Nc1cccc(C(=O)CCCCl)c1: -68.6
C=CCC(=O)c1cccc(NC(C)=O)c1 + methane, C = C=CCC(=O)c1cccc(NC=O)c1 + ethane, CC: 37.0
C=CCC(=O)c1cccc(O)c1 + hydrogen, [H][H] = C=CCC(O)c1cccc(O)c1: -55.9
C=CCC(=O)c1cccc(O)c1 + nitric acid, O[N+](=O)[O-] = C=CCC(=O)c1cc(O)cc([N+](=O)[O-])c1 + water, O: -122.1
C=CCC(=O)c1cccc(O)c1 + methanol, CO = C=CCC(O)(OC)c1cccc(O)c1: -39.8
C=CCC(=O)c1cccc(O)c1 + methane, C = 1-butene, C=CCC + O=Cc1cccc(O)c1: 32.6
C=CCC(=O)c1cccc(O)c1 + methylamine, CN = C=CCC(=NC)c1cccc(O)c1 + water, O: -2.9
C=CCC(=O)c1cccc(O)c1 + water, O = O=C(CCCO)c1cccc(O)c1: -40.2
C=CCC(=O)c1cccc(O)c1 + hydrogen chloride, Cl = CC(Cl)CC(=O)c1cccc(O)c1: -76.6
C=CCC(=O)c1cccc(O)c1 + hydrogen, [H][H] = CCCC(=O)c1cccc(O)c1: -130.3